# Isomers of C5H7NO4S, computed (gas phase, 298.15 K, machine-learned potential, ±0.9 kJ/mol)

| isomer | ΔH relative to the lowest isomer listed (kJ/mol) |
| --- | --- |
| CS[C@@H]1COC(=O)[C@@H]1[N+](=O)[O-] | 2 |
| CS[C@@H]1COC(=O)[C@H]1[N+](=O)[O-] | 0 |